**Computed bond strengths (isolated molecules, 298.15 K, ±2 kJ/mol)**

C=CCNC(=O)NCS(C)(=O)=O

bond: radicals formed | bond dissociation enthalpy (kJ/mol)
C-C: [CH]=C + [CH2]NC(=O)NCS(C)(=O)=O | 396.8
C-N: [CH2]C=C + CS(=O)(=O)CNC([NH])=O | 326.3
C-N: C=CC[NH] + CS(=O)(=O)CN[C]=O | 407.8
C-N: C=CCN[C]=O + CS(=O)(=O)C[NH] | 404.4
C-N: C=CCNC([NH])=O + [CH2]S(C)(=O)=O | 399.1
C-S: [CH2]NC(=O)NCC=C + C[S](=O)=O | 285.3
C-S: C=CCNC(=O)NC[S](=O)=O + [CH3] | 300.4
C-H: [CH]=CCNC(=O)NCS(C)(=O)=O + [H] | 464.9
C-H: C=[C]CNC(=O)NCS(C)(=O)=O + [H] | 457.1
C-H: C=C[CH]NC(=O)NCS(C)(=O)=O + [H] | 334.2
N-H: C=CC[N]C(=O)NCS(C)(=O)=O + [H] | 436.9
N-H: C=CCNC(=O)[N]CS(C)(=O)=O + [H] | 441.4
C-H: C=CCNC(=O)N[CH]S(C)(=O)=O + [H] | 391.6
C-H: [CH2]S(=O)(=O)CNC(=O)NCC=C + [H] | 435.8

C=CCNC(=O)NC[N+](=O)[O-]

C-C: [CH]=C + [CH2]NC(=O)NC[N+](=O)[O-] | 398.4
C-N: [CH2]C=C + [NH]C(=O)NC[N+](=O)[O-] | 330.4
C-N: C=CC[NH] + O=[C]NC[N+](=O)[O-] | 413.6
C-N: C=CCN[C]=O + [NH]C[N+](=O)[O-] | 398.2
C-N: C=CCNC([NH])=O + [CH2][N+](=O)[O-] | 391.0
C-H: [CH]=CCNC(=O)NC[N+](=O)[O-] + [H] | 467.9
C-H: C=[C]CNC(=O)NC[N+](=O)[O-] + [H] | 457.0
C-H: C=C[CH]NC(=O)NC[N+](=O)[O-] + [H] | 345.2
N-H: C=CC[N]C(=O)NC[N+](=O)[O-] + [H] | 440.6
N-H: C=CCNC(=O)[N]C[N+](=O)[O-] + [H] | 449.2
C-H: C=CCNC(=O)N[CH][N+](=O)[O-] + [H] | 367.3
C-N: [CH2]NC(=O)NCC=C + O=[N+][O-] | 243.1

CC(=O)CNC(=O)NCBr

C-C: [CH3] + O=[C]CNC(=O)NCBr | 368.8
C-C: C[C]=O + [CH2]NC(=O)NCBr | 333.3
C-N: [CH2]C(C)=O + [NH]C(=O)NCBr | 369.5
C-N: CC(=O)C[NH] + O=[C]NCBr | 409.8
C-N: CC(=O)CN[C]=O + [NH]CBr | 400.6
C-N: CC(=O)CNC([NH])=O + [CH2]Br | 387.0
C-Br: [CH2]NC(=O)NCC(C)=O + [Br] | 275.7
C-H: [CH2]C(=O)CNC(=O)NCBr + [H] | 403.1
C-H: CC(=O)[CH]NC(=O)NCBr + [H] | 340.2
N-H: CC(=O)C[N]C(=O)NCBr + [H] | 452.5
N-H: CC(=O)CNC(=O)[N]CBr + [H] | 437.2
C-H: CC(=O)CNC(=O)N[CH]Br + [H] | 404.6

CC(=O)CNC(=O)NCC(C)(C)C

C-C: [CH3] + CC(C)(C)CNC(=O)NC[C]=O | 361.0
C-C: C[C]=O + [CH2]NC(=O)NCC(C)(C)C | 329.2
C-N: [CH2]C(C)=O + CC(C)(C)CNC([NH])=O | 359.5
C-N: CC(=O)C[NH] + CC(C)(C)CN[C]=O | 396.6
C-N: CC(=O)CN[C]=O + CC(C)(C)C[NH] | 395.5
C-N: CC(=O)CNC([NH])=O + [CH2]C(C)(C)C | 387.3
C-C: [CH2]NC(=O)NCC(C)=O + C[C](C)C | 340.9
C-C: C[C](C)CNC(=O)NCC(C)=O + [CH3] | 367.9
C-H: [CH2]C(=O)CNC(=O)NCC(C)(C)C + [H] | 402.9
C-H: CC(=O)[CH]NC(=O)NCC(C)(C)C + [H] | 332.7
N-H: CC(=O)C[N]C(=O)NCC(C)(C)C + [H] | 431.6
N-H: CC(=O)CNC(=O)[N]CC(C)(C)C + [H] | 426.8
C-H: CC(=O)CNC(=O)N[CH]C(C)(C)C + [H] | 395.0
C-H: [CH2]C(C)(C)CNC(=O)NCC(C)=O + [H] | 430.1

CC(=O)CNC(=O)NCC(F)(F)F

C-C: [CH3] + O=[C]CNC(=O)NCC(F)(F)F | 368.3
C-C: C[C]=O + [CH2]NC(=O)NCC(F)(F)F | 332.1
C-N: [CH2]C(C)=O + [NH]C(=O)NCC(F)(F)F | 367.3
C-N: CC(=O)C[NH] + O=[C]NCC(F)(F)F | 405.4
C-N: CC(=O)CN[C]=O + [NH]CC(F)(F)F | 400.9
C-N: CC(=O)CNC([NH])=O + [CH2]C(F)(F)F | 388.3
C-C: [CH2]NC(=O)NCC(C)=O + F[C](F)F | 390.8
C-F: CC(=O)CNC(=O)NC[C](F)F + [F] | 534.8
C-H: [CH2]C(=O)CNC(=O)NCC(F)(F)F + [H] | 403.2
C-H: CC(=O)[CH]NC(=O)NCC(F)(F)F + [H] | 338.7
N-H: CC(=O)C[N]C(=O)NCC(F)(F)F + [H] | 440.4
N-H: CC(=O)CNC(=O)[N]CC(F)(F)F + [H] | 433.2
C-H: CC(=O)CNC(=O)N[CH]C(F)(F)F + [H] | 395.1

CC(=O)CNC(=O)NCC1CC1

C-C: [CH3] + O=[C]CNC(=O)NCC1CC1 | 365.8
C-C: C[C]=O + [CH2]NC(=O)NCC1CC1 | 329.5
C-N: [CH2]C(C)=O + [NH]C(=O)NCC1CC1 | 360.4
C-N: CC(=O)C[NH] + O=[C]NCC1CC1 | 397.2
C-N: CC(=O)CN[C]=O + [NH]CC1CC1 | 396.5
C-N: CC(=O)CNC([NH])=O + [CH2]C1CC1 | 371.9
C-C: [CH2]NC(=O)NCC(C)=O + [CH]1CC1 | 388.1
C-H: [CH2]C(=O)CNC(=O)NCC1CC1 + [H] | 403.7
C-H: CC(=O)[CH]NC(=O)NCC1CC1 + [H] | 333.5
N-H: CC(=O)C[N]C(=O)NCC1CC1 + [H] | 433.6
N-H: CC(=O)CNC(=O)[N]CC1CC1 + [H] | 429.6
C-H: CC(=O)CNC(=O)N[CH]C1CC1 + [H] | 388.0
C-H: CC(=O)CNC(=O)NC[C]1CC1 + [H] | 445.6
C-H: CC(=O)CNC(=O)NCC1[CH]C1 + [H] | 454.3

CC(=O)CNC(=O)NCC=O

C-C: [CH3] + O=[C]CNC(=O)NCC=O | 362.1
C-C: C[C]=O + [CH2]NC(=O)NCC=O | 329.5
C-N: [CH2]C(C)=O + [NH]C(=O)NCC=O | 364.8
C-N: CC(=O)C[NH] + O=[C]NCC=O | 401.9
C-N: CC(=O)CN[C]=O + [NH]CC=O | 400.4
C-N: CC(=O)CNC([NH])=O + [CH2]C=O | 355.9
C-C: [CH2]NC(=O)NCC(C)=O + [CH]=O | 326.4
C-H: [CH2]C(=O)CNC(=O)NCC=O + [H] | 402.9
C-H: CC(=O)[CH]NC(=O)NCC=O + [H] | 335.2
N-H: CC(=O)C[N]C(=O)NCC=O + [H] | 438.1
N-H: CC(=O)CNC(=O)[N]CC=O + [H] | 437.9
C-H: CC(=O)CNC(=O)N[CH]C=O + [H] | 327.5
C-H: CC(=O)CNC(=O)NC[C]=O + [H] | 378.7

CC(=O)CNC(=O)NCCN

C-C: [CH3] + NCCNC(=O)NC[C]=O | 355.3
C-C: C[C]=O + [CH2]NC(=O)NCCN | 329.4
C-N: [CH2]C(C)=O + [NH]C(=O)NCCN | 361.0
C-N: CC(=O)C[NH] + NCCN[C]=O | 397.0
C-N: CC(=O)CN[C]=O + [NH]CCN | 398.6
C-N: CC(=O)CNC([NH])=O + [CH2]CN | 390.8
C-C: [CH2]NC(=O)NCC(C)=O + [CH2]N | 326.3
C-N: [CH2]CNC(=O)NCC(C)=O + [NH2] | 367.9
C-H: [CH2]C(=O)CNC(=O)NCCN + [H] | 403.0
C-H: CC(=O)[CH]NC(=O)NCCN + [H] | 332.7
N-H: CC(=O)C[N]C(=O)NCCN + [H] | 434.3
N-H: CC(=O)CNC(=O)[N]CCN + [H] | 432.3
C-H: CC(=O)CNC(=O)N[CH]CN + [H] | 386.9
C-H: CC(=O)CNC(=O)NC[CH]N + [H] | 396.9
N-H: CC(=O)CNC(=O)NCC[NH] + [H] | 416.6